## Conformers (computed, isolated molecules, atoms numbered as in the SMILES, hydrogens last, machine-learned potential, ±0.1 kcal/mol)

### C=C[C@H](F)C[C@H](C=C)Oc1ccccc1

| conformer | shape | energy above the lowest (kcal/mol) |
| --- | --- | --- |
| 1 | C1-C2-C3-F4 3°; C2-C3-C5-C6 -176°; C3-C5-C6-C7 -176°; C5-C6-C7-C8 106°; C5-C6-O9-C10 -162° | 0.00 |
| 2 | C1-C2-C3-F4 3°; C2-C3-C5-C6 -179°; C3-C5-C6-C7 -178°; C5-C6-C7-C8 125°; C5-C6-O9-C10 -150° | 0.92 |
| 3 | C1-C2-C3-F4 132°; C2-C3-C5-C6 180°; C3-C5-C6-C7 -177°; C5-C6-C7-C8 106°; C5-C6-O9-C10 -163° | 0.95 |
| 4 | C1-C2-C3-F4 -118°; C2-C3-C5-C6 -60°; C3-C5-C6-C7 -161°; C5-C6-C7-C8 -115°; C5-C6-O9-C10 -150° | 1.18 |
| 5 | C1-C2-C3-F4 -120°; C2-C3-C5-C6 -66°; C3-C5-C6-C7 -66°; C5-C6-C7-C8 111°; C5-C6-O9-C10 -164° | 1.32 |

### COC(=O)[C@H]1CC[C@@H](NC(C)=O)C1=O

| conformer | shape | energy above the lowest (kcal/mol) |
| --- | --- | --- |
| 1 | C1-O2-C3-O4 -3°; O2-C3-C5-C6 153°; C7-C8-N9-C10 -79°; C8-N9-C10-C11 -174° | 0.00 |
| 2 | C1-O2-C3-O4 -8°; O2-C3-C5-C6 -176°; C7-C8-N9-C10 73°; C8-N9-C10-C11 177° | 0.32 |
| 3 | C1-O2-C3-O4 1°; O2-C3-C5-C6 -55°; C7-C8-N9-C10 -79°; C8-N9-C10-C11 -172° | 0.73 |
| 4 | C1-O2-C3-O4 -2°; O2-C3-C5-C6 154°; C7-C8-N9-C10 -75°; C8-N9-C10-C11 -172° | 2.43 |

### COc1ccc([C@H]2C=CCC[C@@H]2C(F)(F)F)cc1

| conformer | shape | energy above the lowest (kcal/mol) |
| --- | --- | --- |
| 1 | C1-O2-C3-C4 -179°; C5-C6-C7-C8 -58°; C11-C12-C13-F14 -63° | 0.00 |
| 2 | C1-O2-C3-C4 -1°; C5-C6-C7-C8 -59°; C11-C12-C13-F14 176° | 0.17 |
| 3 | C1-O2-C3-C4 -1°; C5-C6-C7-C8 -30°; C11-C12-C13-F14 -70° | 0.20 |
| 4 | C1-O2-C3-C4 179°; C5-C6-C7-C8 -32°; C11-C12-C13-F14 51° | 0.30 |